A molecule relaxed and distorted, calculated positions (pm). Atoms in the order of the SMILES, hydrogens last

**FC(F)(F)Oc1cccc(/C=C\Cl)c1**

Relaxed:
{"atoms": ["F", "C", "F", "F", "O", "C", "C", "C", "C", "C", "C", "C", "Cl", "C", "H", "H", "H", "H", "H", "H"],
 "positions": [[-199.9, 132.9, 361.4], [-166.4, 90.8, 240.9], [-225.6, -26.5, 219.1], [-215.2, 177.1, 151.7], [-32.1, 82.5, 237.2], [32.6, 32.2, 124.7], [168.4, 10.2, 143.5], [243.0, -39.9, 37.9], [182.4, -67.1, -83.9], [46.1, -43.2, -102.8], [-10.1, -74.4, -234.5], [-122.8, -35.3, -294.7], [-242.3, 70.8, -230.5], [-30.0, 6.8, 3.8], [212.5, 31.7, 239.5], [348.7, -58.0, 51.2], [241.0, -106.8, -165.7], [52.1, -138.6, -295.8], [-146.8, -68.6, -394.4], [-135.3, 23.7, -8.7]]}

183 zJ higher:
{"atoms": ["F", "C", "F", "F", "O", "C", "C", "C", "C", "C", "C", "C", "Cl", "C", "H", "H", "H", "H", "H", "H"],
 "positions": [[-199.9, 132.9, 361.4], [-166.4, 90.8, 240.9], [-225.6, -26.5, 219.1], [-215.2, 177.1, 151.7], [-32.1, 82.5, 237.2], [32.6, 32.2, 124.7], [168.4, 10.2, 143.5], [243.0, -39.9, 37.9], [182.4, -67.1, -83.9], [46.1, -43.2, -102.8], [-22.5, -61.5, -222.2], [-122.8, -35.3, -294.7], [-242.3, 70.8, -230.5], [-30.0, 6.8, 3.8], [212.5, 31.7, 239.5], [348.7, -58.0, 51.2], [241.0, -106.8, -165.7], [52.1, -138.6, -295.8], [-146.8, -68.6, -394.4], [-135.3, 23.7, -8.7]]}